Reaction enthalpies from bond strengths, calculated (isolated molecules, 298.15 K, bond dissociation enthalpies in kJ/mol, ±2 kJ/mol)

COc1cnc(CO)cn1 + hydrogen chloride (Cl) → COc1cnc(C(O)Cl)cn1 + hydrogen ([H][H]): ΔH 43.7 kJ/mol
  broken: C-H in COc1cnc(CO)cn1 333.7, Cl-H in hydrogen chloride (Cl) 431.1
  formed: C-Cl in COc1cnc(C(O)Cl)cn1 285.7, H-H in hydrogen ([H][H]) 435.4